Enthalpies of homolysis of C=Cc1ccnc(Oc2ccccc2)n1, calculated (isolated molecules, 298.15 K, machine-learned potential, ±0.03 eV)

bond,radicals formed,enthalpy of homolysis (eV)
C-H,C=Cc1[c]cnc(Oc2ccccc2)n1 + [H],5.018
C-H,C=Cc1ccnc(Oc2[c]cccc2)n1 + [H],4.956
C-H,C=Cc1ccnc(Oc2cc[c]cc2)n1 + [H],4.914
C-C,[CH]=C + [c]1ccnc(Oc2ccccc2)n1,4.913
C-H,C=Cc1ccnc(Oc2c[c]ccc2)n1 + [H],4.893
C-H,[CH]=Cc1ccnc(Oc2ccccc2)n1 + [H],4.868
C-H,C=[C]c1ccnc(Oc2ccccc2)n1 + [H],4.832
C-H,C=Cc1c[c]nc(Oc2ccccc2)n1 + [H],4.639
C-O,C=Cc1ccnc([O])n1 + [c]1ccccc1,4.084
C-O,C=Cc1ccn[c]n1 + [O]c1ccccc1,3.653